Conformers (computed, isolated molecules, atoms numbered as in the SMILES, hydrogens last, ±0.4 kJ/mol)

CO[C@H](S)[Si@](C)(CC#N)c1ncns1

conformer: shape, energy above the lowest (kJ/mol)
1: C1-O2-C3-S4 -68°; O2-C3-S4-H19 -69°; O2-C3-Si5-C6 -62°; C3-Si5-C7-C8 63°; C3-Si5-C10-N11 147°, 0.0
2: C1-O2-C3-S4 -69°; O2-C3-S4-H19 -75°; O2-C3-Si5-C6 179°; C3-Si5-C7-C8 71°; C3-Si5-C10-N11 -151°, 0.5
3: C1-O2-C3-S4 -68°; O2-C3-S4-H19 95°; O2-C3-Si5-C6 76°; C3-Si5-C7-C8 177°; C3-Si5-C10-N11 52°, 8.7
4: C1-O2-C3-S4 66°; O2-C3-S4-H19 -93°; O2-C3-Si5-C6 -45°; C3-Si5-C7-C8 61°; C3-Si5-C10-N11 49°, 12.9

CO[C@H](S)[Si@@](C)(CC#N)c1ncns1

1: C1-O2-C3-S4 -72°; O2-C3-S4-H19 -68°; O2-C3-Si5-C6 70°; C3-Si5-C7-C8 45°; C3-Si5-C10-N11 -156°, 0.0
2: C1-O2-C3-S4 -68°; O2-C3-S4-H19 -74°; O2-C3-Si5-C6 -69°; C3-Si5-C7-C8 67°; C3-Si5-C10-N11 84°, 7.8
3: C1-O2-C3-S4 -66°; O2-C3-S4-H19 -70°; O2-C3-Si5-C6 -166°; C3-Si5-C7-C8 -170°; C3-Si5-C10-N11 -89°, 8.0
4: C1-O2-C3-S4 -65°; O2-C3-S4-H19 -68°; O2-C3-Si5-C6 -153°; C3-Si5-C7-C8 -176°; C3-Si5-C10-N11 -31°, 8.2
5: C1-O2-C3-S4 -73°; O2-C3-S4-H19 -70°; O2-C3-Si5-C6 170°; C3-Si5-C7-C8 52°; C3-Si5-C10-N11 154°, 8.3